**Calculated geometry (gas phase, Å, at the energy minimum)**

CC(=O)CC(C)(C)[C@H]1CC[C@@H]1N(C)c1[nH]nc(N(C)N)c1O, C15H27N5O2

49
C15H27N5O2
C 1.59 -1.03 -1.93
O -2.36 -0.45 2.53
H 1.77 -3.20 -1.82
H 0.25 -2.91 -0.32
H 0.19 0.09 -0.75
N -3.01 2.27 2.81
H 0.82 -0.22 -3.77
H 1.84 0.57 1.48
H -0.98 -2.07 -2.58
H -1.22 4.19 2.11
O 2.48 2.02 -2.12
H -3.16 2.78 1.94
H -0.61 1.56 -2.39
C -0.12 -1.91 -0.07
H -2.09 -0.99 0.07
H 0.97 -2.62 -3.29
H 2.73 0.19 -0.54
H 3.71 -0.93 -1.47
C -0.84 1.52 2.62
H 2.58 -0.09 -3.60
H -2.22 -2.67 -0.50
H -1.85 4.46 3.76
C 1.63 0.01 -3.07
N 0.42 1.80 2.27
C 1.76 -2.41 -2.57
C 1.53 1.45 -2.61
C 2.75 -0.81 -0.96
C -1.08 -1.26 -1.86
C -1.18 0.18 2.32
H -2.99 0.27 2.71
H -1.20 -2.80 2.28
C -1.20 3.83 3.15
N 0.31 -1.64 1.30
H -0.18 3.89 3.51
N 0.89 0.63 1.79
N -1.66 2.46 3.25
H 0.27 -2.50 3.21
C -1.60 -1.77 -0.50
H 2.71 -2.45 -3.10
C 0.21 2.15 -2.80
H 0.31 -3.65 1.87
H 2.70 -1.54 -0.14
C 0.26 -0.91 -1.18
C -0.03 -0.37 1.78
H 0.24 3.13 -2.33
H -1.63 -0.45 -2.33
C -0.11 -2.71 2.21
H -3.61 2.69 3.52
H 0.02 2.26 -3.87

Rotational constants (GHz): 0.401, 0.204, 0.167

CC(=O)CC(C)(C)[C@H]1COC[C@H]1C(N)=O, C11H19NO3

34
C11H19NO3
H -2.08 4.04 -0.37
H -1.50 -0.42 0.65
C -1.36 2.05 -0.64
O 2.37 1.10 0.92
H -1.26 -2.73 0.62
H 0.66 -0.92 3.54
N 2.56 -1.06 1.54
H -0.00 0.99 1.73
C 1.07 -0.81 -1.64
H 0.46 -2.68 0.17
H 1.15 -0.48 -2.68
O 0.07 -2.27 2.14
H 1.11 -1.90 -1.64
H -0.31 3.87 -0.24
H -2.35 -0.51 -1.51
H 0.70 1.63 -0.69
H -0.10 1.50 -2.23
C -0.32 -2.19 0.76
C -0.20 1.24 -1.17
C 1.84 0.07 1.31
C -0.47 -0.70 0.43
H -1.07 3.82 -1.82
C -1.39 -0.86 -1.88
H -1.03 -0.75 3.04
O -2.35 1.56 -0.14
C -1.21 3.55 -0.77
H -1.38 -1.95 -1.85
H 2.10 -1.90 1.87
C -0.24 -0.29 -1.04
C 0.35 -0.02 1.55
C -0.02 -0.96 2.70
H 1.95 -0.43 -1.12
H -1.29 -0.56 -2.92
H 3.55 -1.03 1.40

Rotational constants (GHz): 0.833, 0.473, 0.434

CC(=O)CC(C)(C)CCOc1sc(B(O)O)c2ncccc12, C15H20BNO4S

42
C15H20BNO4S
C 1.61 -2.32 -0.40
H 2.78 -4.12 -2.28
H 3.23 -0.13 0.57
H 2.87 -3.55 1.70
H 3.77 -4.05 -0.84
O -4.00 4.16 -2.70
H 1.28 0.32 -0.88
C 2.79 -2.21 -1.34
C -4.12 1.52 1.85
H 1.32 -3.36 -0.29
H 0.77 -1.79 -0.86
H 3.98 -2.32 1.07
H 2.25 0.12 2.01
N -4.23 2.77 -0.23
C 0.64 -2.01 1.86
O 0.04 0.72 0.73
H -4.67 1.20 2.72
H -0.25 -1.57 1.42
H 0.48 -3.09 1.96
H 4.35 -3.28 -2.35
O -1.88 4.04 -3.74
O 3.17 -1.13 -1.76
S -0.59 2.23 -1.44
H -2.28 0.57 2.39
C -2.91 2.44 -0.43
C 3.06 -2.47 1.64
C -2.17 1.64 0.50
C -0.87 1.45 0.06
C -2.81 1.17 1.67
C 3.48 -3.49 -1.73
H 0.77 -1.60 2.86
H -5.82 2.58 1.02
C 1.35 0.67 0.15
H 1.77 1.68 0.14
C -2.19 2.85 -1.55
H -4.46 3.85 -1.90
C 2.23 -0.25 0.97
H -2.33 4.58 -4.39
H 3.24 -2.11 2.65
C -4.78 2.32 0.87
C 1.88 -1.74 1.01
B -2.72 3.72 -2.71

Rotational constants (GHz): 0.456, 0.132, 0.110

CC(=O)CC(C)(C)Cn1cnnn1, C8H14N4O

27
C8H14N4O
H -3.25 -0.41 1.61
H -1.93 -0.54 2.76
C 1.10 0.75 -0.83
C -0.77 -0.61 0.25
H -0.19 -2.33 -1.73
H -1.43 1.18 -1.77
N 2.78 -0.44 0.50
C -1.45 0.53 0.97
H 0.67 1.75 -0.75
H -1.73 -0.46 -2.35
C 1.82 1.20 1.55
H -2.78 1.01 2.57
H -1.52 -1.37 0.03
N 2.66 0.64 2.39
H 1.79 0.73 -1.68
C -2.42 0.13 2.05
H 1.18 2.04 1.74
C 0.60 -1.60 -1.56
H 1.12 -1.43 -2.50
O -1.22 1.70 0.73
H -0.41 0.49 -3.03
N 3.24 -0.38 1.71
N 1.88 0.55 0.38
H 1.32 -2.01 -0.85
C -0.01 -0.29 -1.05
H -0.09 -1.07 0.97
C -0.96 0.27 -2.11

Rotational constants (GHz): 1.071, 0.693, 0.519

CC(=O)CC(C)(C)c1ccc(N)cc1C, C13H19NO

34
C13H19NO
H 1.94 0.87 2.23
C -0.02 -2.26 0.82
H 1.26 2.20 -1.15
H -2.53 -1.86 1.30
C 1.42 -0.18 -2.33
H 3.03 -0.41 -1.00
C -2.06 -0.92 1.05
H 0.99 -2.24 1.20
C -0.86 1.46 0.45
H 2.88 1.90 -0.53
N -4.21 0.18 1.34
H 1.65 2.60 0.52
C -2.85 0.23 1.01
C 1.45 0.46 0.17
H -0.60 -2.93 1.45
H -4.75 0.93 0.96
H -0.20 -0.40 -3.70
H -4.64 -0.71 1.15
H 0.01 -2.71 -0.18
C -0.03 -0.47 -2.63
O 2.14 0.31 -3.17
H -0.42 2.42 0.21
H -0.32 -1.46 -2.26
C 2.25 0.18 1.45
C -0.69 -0.90 0.78
C -0.05 0.32 0.46
H -0.66 0.25 -2.12
C 1.95 -0.50 -0.95
C 1.82 1.88 -0.27
H 1.71 -1.53 -0.71
H -2.80 2.35 0.68
H 2.13 -0.83 1.82
C -2.22 1.43 0.71
H 3.32 0.34 1.26

Rotational constants (GHz): 0.946, 0.400, 0.386

CC(=O)CC(C)(C)c1ccccn1, C11H15NO

28
C11H15NO
C -1.21 -0.08 1.98
H -2.17 1.42 -0.97
H 0.20 -2.74 -2.07
C -1.40 -1.12 -0.32
H -3.20 0.79 0.33
H -2.22 -0.44 2.22
H 1.21 0.55 1.97
C -0.35 -2.19 -0.09
C 2.62 1.69 -0.87
C 1.50 1.55 -1.68
H 1.43 -3.11 -0.84
H 3.54 2.07 -1.29
C 0.69 -2.38 -1.16
N 0.33 1.08 -1.23
C -1.13 0.18 0.48
H -1.45 -0.87 -1.38
C 1.31 0.84 0.93
H 1.16 -1.43 -1.41
H 3.37 1.42 1.12
C 2.52 1.33 0.46
H -1.04 0.84 2.54
C -2.21 1.19 0.09
H -2.36 -1.52 0.00
H 1.53 1.82 -2.72
O -0.35 -2.87 0.92
H -0.51 -0.85 2.31
H -2.08 2.12 0.65
C 0.23 0.73 0.06

Rotational constants (GHz): 1.113, 0.678, 0.576